# Calculated conformers (gas phase, atoms numbered as in the SMILES, hydrogens last, machine-learned potential, ±0.4 kJ/mol)

## O=C(CC1CC1)O/N=C/CCO

conformer	shape	relative energy (kJ/mol)
1	O1-C2-C3-C4 -19°; C2-C3-C4-C5 -156°; O1-C2-O7-N8 -6°; C2-O7-N8-C9 166°; N8-C9-C10-C11 -3°; hydrogen bond O12-H···N8 2.20 Å	0.00
2	O1-C2-C3-C4 -14°; C2-C3-C4-C5 -158°; O1-C2-O7-N8 3°; C2-O7-N8-C9 -165°; N8-C9-C10-C11 4°; hydrogen bond O12-H···N8 2.19 Å	0.35
3	O1-C2-C3-C4 -96°; C2-C3-C4-C5 147°; O1-C2-O7-N8 -1°; C2-O7-N8-C9 172°; N8-C9-C10-C11 -4°; hydrogen bond O12-H···N8 2.20 Å	1.33
4	O1-C2-C3-C4 -11°; C2-C3-C4-C5 -87°; O1-C2-O7-N8 -3°; C2-O7-N8-C9 177°; N8-C9-C10-C11 119°	10.73
5	O1-C2-C3-C4 -11°; C2-C3-C4-C5 -86°; O1-C2-O7-N8 0°; C2-O7-N8-C9 -178°; N8-C9-C10-C11 1°	11.43

## O=C(CC1CC1)O/N=C\CCO

conformer	shape	relative energy (kJ/mol)
1	O1-C2-C3-C4 -6°; C2-C3-C4-C5 -90°; O1-C2-O7-N8 -179°; C2-O7-N8-C9 -178°; N8-C9-C10-C11 -83°	0.00
2	O1-C2-C3-C4 102°; C2-C3-C4-C5 -73°; O1-C2-O7-N8 179°; C2-O7-N8-C9 -178°; N8-C9-C10-C11 -82°	0.51
3	O1-C2-C3-C4 103°; C2-C3-C4-C5 -72°; O1-C2-O7-N8 177°; C2-O7-N8-C9 177°; N8-C9-C10-C11 83°	0.83
4	O1-C2-C3-C4 18°; C2-C3-C4-C5 156°; O1-C2-O7-N8 8°; C2-O7-N8-C9 -162°; N8-C9-C10-C11 98°	4.01

## C[C@H]1[C@H](COC(F)(F)F)C[C@H]2CC[C@@H](C)[C@]2(NO)C[C@@H]1Cl

conformer	shape	relative energy (kJ/mol)
1	C2-C3-C4-O5 163°; C3-C4-O5-C6 159°; C4-O5-C6-F7 55°; C14-C16-N17-O18 48°; C16-N17-O18-H41 127°	0.00
2	C2-C3-C4-O5 178°; C3-C4-O5-C6 176°; C4-O5-C6-F7 59°; C14-C16-N17-O18 53°; C16-N17-O18-H41 127°	1.03
3	C2-C3-C4-O5 -71°; C3-C4-O5-C6 180°; C4-O5-C6-F7 179°; C14-C16-N17-O18 49°; C16-N17-O18-H41 127°	2.59
4	C2-C3-C4-O5 77°; C3-C4-O5-C6 180°; C4-O5-C6-F7 60°; C14-C16-N17-O18 52°; C16-N17-O18-H41 131°	3.87
5	C2-C3-C4-O5 -62°; C3-C4-O5-C6 178°; C4-O5-C6-F7 -62°; C14-C16-N17-O18 -89°; C16-N17-O18-H41 122°	5.46